**Calculated geometry (gas phase, Å, at the energy minimum)**

c1ccc2c3c(ncc2c1)NCN3, C10H9N3

22
c1ccc2c3c(ncc2c1)NCN3 C10H9N3
C 0.3329 1.1644 1.7716
N 2.7822 0.8745 -0.8102
H 0.1944 1.6303 2.7402
C -0.7321 0.4242 1.2123
C 0.7011 -0.0089 -0.6420
N 1.2155 -0.4948 -1.8792
H -3.6001 -1.6592 -0.3712
N 1.5130 1.3431 1.1954
H 3.0768 0.0284 -2.7414
C -1.9766 0.2831 1.8771
C -2.9865 -0.4468 1.3109
C -1.6082 -0.9627 -0.6178
H 3.1494 -1.1347 -1.3951
H 3.6566 0.9371 -0.3121
H -1.4550 -1.4527 -1.5690
H 0.8167 0.0189 -2.6564
H -2.1130 0.7628 2.8375
H -3.9339 -0.5511 1.8196
C 2.6593 -0.2318 -1.7729
C 1.6519 0.7560 0.0021
C -2.7949 -1.0771 0.0550
C -0.5495 -0.2028 -0.0544

Rotational constants (GHz): 1.850, 0.667, 0.494

c1ccc2c3c(ncc2c1)OCC3, C11H9NO

22
c1ccc2c3c(ncc2c1)OCC3 C11H9NO
H 2.7162 -0.6406 -0.4520
C -1.5205 0.0397 0.1836
H -3.6497 0.0106 -0.1735
C 0.8607 0.0480 0.4635
H 3.6712 0.4657 1.9839
C 2.8420 -0.1649 1.6799
C -2.6728 0.0040 -0.6389
H -3.4275 -0.0724 -2.6295
C -0.2310 0.0270 -0.4156
C 2.3440 0.1056 0.2481
C -2.5485 -0.0410 -2.0023
H 2.6506 1.0899 -0.1120
H 0.8479 -0.0161 -2.2925
H 3.1166 -1.2124 1.8050
C -0.1298 -0.0108 -1.8300
N -0.5771 0.1080 2.4165
H -1.1815 -0.0779 -3.6755
C 0.6161 0.0810 1.8157
C -1.6106 0.0883 1.5950
C -1.2642 -0.0453 -2.5981
H -2.5919 0.1079 2.0556
O 1.7398 0.1056 2.5730

Rotational constants (GHz): 1.865, 0.655, 0.488

c1ccc2cc(CC3CCC3)ccc2c1, C15H16

31
c1ccc2cc(CC3CCC3)ccc2c1 C15H16
H 3.3474 1.7521 2.7506
H -1.8881 1.3917 1.3738
H 2.7266 0.7209 -0.0701
C 1.2907 1.9006 1.0697
C -1.5147 -3.5459 -2.1878
H -3.2212 -4.5977 -1.3776
C 3.3543 1.8897 1.6705
C -0.7418 -2.4150 -2.1267
C -0.5474 0.7848 -0.2091
C -0.2572 -0.2055 -1.1148
H 4.3837 1.9662 1.3289
H 0.1041 -2.2920 -2.7907
H -3.2754 -0.6340 1.2698
H 0.8728 2.1624 -1.0098
H -3.7672 -2.8393 0.2589
C 2.4335 0.8650 0.9712
C 0.3104 2.0120 -0.0854
H -1.2824 -4.3231 -2.9020
H 2.6410 3.4137 0.2727
H 2.2895 -0.1074 1.4365
H 0.5804 -0.0878 -1.7926
C -1.6539 0.6102 0.6616
C -1.0348 -1.3875 -1.1962
C -2.6184 -3.7027 -1.3203
C -2.4288 -0.5171 0.6058
C 2.3661 2.9963 1.2425
H -0.3204 2.8935 0.0567
H 0.7494 1.7589 2.0082
C -2.9228 -2.7248 -0.4086
H 2.1652 3.8093 1.9371
C -2.1404 -1.5477 -0.3232

Rotational constants (GHz): 1.589, 0.296, 0.271